Calculated bond lengths and angles (isolated molecules, atoms numbered as in the SMILES, hydrogens last)

CS(=O)(=O)CCc1cccc(S(C)(=O)=O)c1:

| bond | length (Å) |
| --- | --- |
| C1-S2 | 1.768 |
| S2=O3 | 1.437 |
| S2=O4 | 1.433 |
| S2-C5 | 1.788 |
| C5-C6 | 1.528 |
| C6-C7 | 1.504 |
| C7:C8 | 1.397 |
| C8:C9 | 1.390 |
| C9:C10 | 1.392 |
| C10:C11 | 1.388 |
| C11-S12 | 1.768 |
| S12-C13 | 1.767 |
| S12=O14 | 1.432 |
| S12=O15 | 1.433 |
| C11:C16 | 1.391 |
| C16:C7 | 1.391 |
| C1-H17 | 1.086 |
| C1-H18 | 1.086 |
| C1-H19 | 1.088 |
| C5-H20 | 1.090 |
| C5-H21 | 1.090 |
| C6-H22 | 1.088 |
| C6-H23 | 1.091 |
| C8-H24 | 1.083 |
| C9-H25 | 1.081 |
| C10-H26 | 1.080 |
| C13-H27 | 1.087 |
| C13-H28 | 1.088 |
| C13-H29 | 1.087 |
| C16-H30 | 1.081 |

| angle | value (degrees) |
| --- | --- |
| C1-S2-O3 | 108.1 |
| C1-S2-O4 | 107.1 |
| C1-S2-C5 | 105.4 |
| O3-S2-O4 | 120.2 |
| O3-S2-C5 | 108.4 |
| O4-S2-C5 | 106.8 |
| S2-C5-C6 | 114.8 |
| C5-C6-C7 | 113.2 |
| C6-C7-C8 | 121.0 |
| C6-C7-C16 | 120.2 |
| C8-C7-C16 | 118.8 |
| C7-C8-C9 | 121.1 |
| C8-C9-C10 | 120.1 |
| C9-C10-C11 | 118.6 |

CS(=O)(=O)CCc1cccc(S)c1:

| bond | length (Å) |
| --- | --- |
| C1-S2 | 1.767 |
| S2=O3 | 1.437 |
| S2=O4 | 1.434 |
| S2-C5 | 1.787 |
| C5-C6 | 1.527 |
| C6-C7 | 1.505 |
| C7:C8 | 1.395 |
| C8:C9 | 1.390 |
| C9:C10 | 1.390 |
| C10:C11 | 1.395 |
| C11-S12 | 1.762 |
| C11:C13 | 1.395 |
| C13:C7 | 1.392 |
| C1-H14 | 1.088 |
| C1-H15 | 1.086 |
| C1-H16 | 1.086 |
| C5-H17 | 1.090 |
| C5-H18 | 1.091 |
| C6-H19 | 1.091 |
| C6-H20 | 1.089 |
| C8-H21 | 1.083 |
| C9-H22 | 1.081 |
| C10-H23 | 1.081 |
| S12-H24 | 1.337 |
| C13-H25 | 1.082 |

| angle | value (degrees) |
| --- | --- |
| C1-S2-O3 | 108.3 |
| C1-S2-O4 | 107.2 |
| C1-S2-C5 | 105.6 |
| O3-S2-O4 | 120.0 |
| O3-S2-C5 | 108.0 |
| O4-S2-C5 | 106.8 |
| S2-C5-C6 | 114.6 |
| C5-C6-C7 | 113.4 |
| C6-C7-C8 | 120.5 |
| C6-C7-C13 | 120.1 |
| C8-C7-C13 | 119.3 |
| C7-C8-C9 | 120.2 |
| C8-C9-C10 | 120.5 |
| C9-C10-C11 | 119.7 |

CS(=O)(=O)c1cccc(CCC(N)=O)c1:

| bond | length (Å) |
| --- | --- |
| C1-S2 | 1.768 |
| S2=O3 | 1.433 |
| S2=O4 | 1.434 |
| S2-C5 | 1.764 |
| C5:C6 | 1.391 |
| C6:C7 | 1.389 |
| C7:C8 | 1.392 |
| C8:C9 | 1.396 |
| C9-C10 | 1.505 |
| C10-C11 | 1.529 |
| C11-C12 | 1.517 |
| C12-N13 | 1.356 |
| C12=O14 | 1.217 |
| C9:C15 | 1.394 |
| C15:C5 | 1.390 |
| C1-H16 | 1.088 |
| C1-H17 | 1.086 |
| C1-H18 | 1.086 |
| C6-H19 | 1.080 |
| C7-H20 | 1.081 |
| C8-H21 | 1.081 |
| C10-H22 | 1.090 |
| C10-H23 | 1.088 |
| C11-H24 | 1.091 |
| C11-H25 | 1.091 |
| N13-H26 | 1.001 |
| N13-H27 | 1.004 |
| C15-H28 | 1.083 |

| angle | value (degrees) |
| --- | --- |
| C1-S2-O3 | 107.6 |
| C1-S2-O4 | 107.6 |
| C1-S2-C5 | 103.5 |
| O3-S2-O4 | 120.6 |
| O3-S2-C5 | 108.2 |
| O4-S2-C5 | 108.1 |
| S2-C5-C6 | 119.4 |
| S2-C5-C15 | 119.1 |
| C6-C5-C15 | 121.5 |
| C5-C6-C7 | 118.5 |
| C6-C7-C8 | 120.3 |
| C7-C8-C9 | 121.0 |
| C8-C9-C10 | 121.1 |
| C8-C9-C15 | 118.6 |

CS(=O)(=O)c1cccc(CCF)c1:

| bond | length (Å) |
| --- | --- |
| C1-S2 | 1.767 |
| S2=O3 | 1.433 |
| S2=O4 | 1.433 |
| S2-C5 | 1.766 |
| C5:C6 | 1.390 |
| C6:C7 | 1.389 |
| C7:C8 | 1.391 |
| C8:C9 | 1.395 |
| C9-C10 | 1.503 |
| C10-C11 | 1.515 |
| C11-F12 | 1.388 |
| C9:C13 | 1.392 |
| C13:C5 | 1.390 |
| C1-H14 | 1.086 |
| C1-H15 | 1.088 |
| C1-H16 | 1.086 |
| C6-H17 | 1.080 |
| C7-H18 | 1.080 |
| C8-H19 | 1.083 |
| C10-H20 | 1.091 |
| C10-H21 | 1.090 |
| C11-H22 | 1.090 |
| C11-H23 | 1.089 |
| C13-H24 | 1.081 |

| angle | value (degrees) |
| --- | --- |
| C1-S2-O3 | 107.6 |
| C1-S2-O4 | 107.9 |
| C1-S2-C5 | 103.0 |
| O3-S2-O4 | 120.7 |
| O3-S2-C5 | 108.2 |
| O4-S2-C5 | 108.0 |
| S2-C5-C6 | 119.4 |
| S2-C5-C13 | 118.9 |
| C6-C5-C13 | 121.7 |
| C5-C6-C7 | 118.6 |
| C6-C7-C8 | 120.1 |
| C7-C8-C9 | 121.2 |
| C8-C9-C10 | 120.9 |
| C8-C9-C13 | 118.7 |

CS(=O)(=O)c1cccc(CCN)c1:

| bond | length (Å) |
| --- | --- |
| C1-S2 | 1.768 |
| S2=O3 | 1.434 |
| S2=O4 | 1.433 |
| S2-C5 | 1.765 |
| C5:C6 | 1.391 |
| C6:C7 | 1.389 |
| C7:C8 | 1.392 |
| C8:C9 | 1.396 |
| C9-C10 | 1.504 |
| C10-C11 | 1.527 |
| C11-N12 | 1.460 |
| C9:C13 | 1.395 |
| C13:C5 | 1.390 |
| C1-H14 | 1.088 |
| C1-H15 | 1.086 |
| C1-H16 | 1.086 |
| C6-H17 | 1.080 |
| C7-H18 | 1.081 |
| C8-H19 | 1.082 |
| C10-H20 | 1.091 |
| C10-H21 | 1.090 |
| C11-H22 | 1.090 |
| C11-H23 | 1.097 |
| N12-H24 | 1.012 |
| N12-H25 | 1.011 |
| C13-H26 | 1.083 |

| angle | value (degrees) |
| --- | --- |
| C1-S2-O3 | 107.6 |
| C1-S2-O4 | 107.6 |
| C1-S2-C5 | 103.3 |
| O3-S2-O4 | 120.7 |
| O3-S2-C5 | 108.2 |
| O4-S2-C5 | 108.1 |
| S2-C5-C6 | 119.2 |
| S2-C5-C13 | 119.1 |
| C6-C5-C13 | 121.6 |
| C5-C6-C7 | 118.5 |
| C6-C7-C8 | 120.2 |
| C7-C8-C9 | 121.3 |
| C8-C9-C10 | 121.1 |
| C8-C9-C13 | 118.4 |

CSCCc1cccc(C(N)=O)c1:

| bond | length (Å) |
| --- | --- |
| C1-S2 | 1.804 |
| S2-C3 | 1.811 |
| C3-C4 | 1.532 |
| C4-C5 | 1.501 |
| C5:C6 | 1.394 |
| C6:C7 | 1.392 |
| C7:C8 | 1.388 |
| C8:C9 | 1.393 |
| C9-C10 | 1.497 |
| C10-N11 | 1.365 |
| C10=O12 | 1.216 |
| C9:C13 | 1.394 |
| C13:C5 | 1.393 |
| C1-H14 | 1.087 |
| C1-H15 | 1.088 |
| C1-H16 | 1.088 |
| C3-H17 | 1.090 |
| C3-H18 | 1.091 |
| C4-H19 | 1.090 |
| C4-H20 | 1.093 |
| C6-H21 | 1.083 |
| C7-H22 | 1.081 |
| C8-H23 | 1.080 |
| N11-H24 | 1.004 |
| N11-H25 | 1.003 |
| C13-H26 | 1.082 |

| angle | value (degrees) |
| --- | --- |
| C1-S2-C3 | 101.1 |
| S2-C3-C4 | 115.0 |
| C3-C4-C5 | 112.5 |
| C4-C5-C6 | 120.9 |
| C4-C5-C13 | 120.3 |
| C6-C5-C13 | 118.7 |
| C5-C6-C7 | 120.8 |
| C6-C7-C8 | 120.1 |
| C7-C8-C9 | 119.7 |
| C8-C9-C10 | 117.8 |
| C8-C9-C13 | 119.7 |
| C10-C9-C13 | 122.5 |
| C9-C10-N11 | 115.8 |
| C9-C10-O12 | 122.0 |